## Calculated deprotonation enthalpies (isolated molecules, 298.15 K, ±1.9 kJ/mol)

### CC(=O)N=CC1CC1

ion formed: atom; deprotonation enthalpy (kJ/mol)
[CH2-]C(=O)N=CC1CC1: C; 1525.0

### CC(=O)N=CC1CO1

[CH2-]C(=O)N=CC1CO1: C; 1503.7

### CC(=O)N=CCC#N

CC(=O)N=C[CH-]C#N: C; 1353.8
[CH2-]C(=O)N=CCC#N: C; 1481.4

### CC(=O)N=CCCO

[CH2-]C(=O)N=CCCO: C; 1492.3
CC(=O)N=CCC[O-]: O; 1516.7